## Bonds broken and formed (computed, gas phase, 298.15 K, bond dissociation enthalpies in kJ/mol, ±2 kJ/mol)

NC1=CCC1 + hydrogen peroxide, OO -> water, O + NC1=CCC1O
Broken: H-C in NC1=CCC1 383.2, O-O in hydrogen peroxide, OO 209.5
Formed: H-O in water, O 496.4, C-O in NC1=CCC1O 368.1
ΔH = 592.7 - 864.5 = -271.8 kJ/mol

CSC(N)C(=O)NCO + chloromethane, CCl -> methanol, CO + CSC(N)C(=O)NCCl
Broken: O-C in CSC(N)C(=O)NCO 388.0, C-Cl in chloromethane, CCl 349.7
Formed: O-C in methanol, CO 384.1, C-Cl in CSC(N)C(=O)NCCl 330.7
ΔH = 737.7 - 714.8 = 22.9 kJ/mol